## Bond dissociation enthalpy by substituent (calculated, isolated molecules, 298.15 K, ±2 kJ/mol)

substituent: molecule; product; bond dissociation enthalpy (kJ/mol)
phenyl: O=CCCCCCc1ccccc1; O=CC[CH]CCCc1ccccc1 + [H]; 413.5
methoxy: COCCCCCC=O; COCCC[CH]CC=O + [H]; 413.8
methylthio: CSCCCCCC=O; CSCCC[CH]CC=O + [H]; 414.9
cyclopropyl: O=CCCCCCC1CC1; O=CC[CH]CCCC1CC1 + [H]; 416.8
acetyl: CC(=O)CCCCCC=O; CC(=O)CCC[CH]CC=O + [H]; 417.7

chloromethyl: OCC(CO)CCCl; [O]CC(CO)CCCl + [H]; 438.8
cyclobutyl: OCC(CO)CC1CCC1; [O]CC(CO)CC1CCC1 + [H]; 439.2
methylthio: CSCC(CO)CO; CSCC(C[O])CO + [H]; 440.5
4-methoxyphenyl: COc1ccc(CC(CO)CO)cc1; COc1ccc(CC(C[O])CO)cc1 + [H]; 440.7
methoxy: COCC(CO)CO; COCC(C[O])CO + [H]; 444.8

fluoro: O=[N+]([O-])c1cccc(OCF)c1; O=[N+]([O-])c1[c]ccc(OCF)c1 + [H]; 487.2
chloro: O=[N+]([O-])c1cccc(OCCl)c1; O=[N+]([O-])c1[c]ccc(OCCl)c1 + [H]; 487.3
hydroxymethyl: O=[N+]([O-])c1cccc(OCCO)c1; O=[N+]([O-])c1[c]ccc(OCCO)c1 + [H]; 487.4
formyl: O=CCOc1cccc([N+](=O)[O-])c1; O=CCOc1cc[c]c([N+](=O)[O-])c1 + [H]; 487.6
nitro: O=[N+]([O-])COc1cccc([N+](=O)[O-])c1; O=[N+]([O-])COc1cc[c]c([N+](=O)[O-])c1 + [H]; 488.0